Calculated proton affinities (gas phase, 298.15 K, from a machine-learned potential, ±0.5 kcal/mol):

CC(=O)C1CCNC1

ion formed: atom, proton affinity (kcal/mol)
- CC(=O)C1CC[NH2+]C1: N, 232.2

CC(=O)N1CCC(F)C1

- CC(=[OH+])N1CCC(F)C1: O, 218.5